Enthalpies of homolysis (calculated, gas phase, 298.15 K, ±0.4 kcal/mol)

N=CCO

| bond | radicals formed | enthalpy of homolysis (kcal/mol) |
| --- | --- | --- |
| C-C | [CH]=N + [CH2]O | 88.3 |
| C-O | [CH2]C=N + [OH] | 85.9 |
| N-H | [N]=CCO + [H] | 93.5 |
| C-H | N=[C]CO + [H] | 98.1 |
| C-H | N=C[CH]O + [H] | 79.0 |
| O-H | N=CC[O] + [H] | 108.6 |

COC(=O)C1CCCC1Cl

| bond | radicals formed | enthalpy of homolysis (kcal/mol) |
| --- | --- | --- |
| C-O | [CH3] + [O]C(=O)C1CCCC1Cl | 87.9 |
| C-O | C[O] + O=[C]C1CCCC1Cl | 100.3 |
| C-C | CO[C]=O + ClC1[CH]CCC1 | 88.6 |
| C-Cl | COC(=O)C1[CH]CCC1 + [Cl] | 82.5 |
| C-H | [CH2]OC(=O)C1CCCC1Cl + [H] | 99.6 |
| C-H | COC(=O)[C]1CCCC1Cl + [H] | 89.4 |
| C-H | COC(=O)C1[CH]CCC1Cl + [H] | 96.8 |
| C-H | COC(=O)C1C[CH]CC1Cl + [H] | 97.1 |
| C-H | COC(=O)C1CC[CH]C1Cl + [H] | 96.1 |
| C-H | COC(=O)C1CCC[C]1Cl + [H] | 95.3 |